# Isomers of C11H12O3S, calculated (isolated molecules, 298.15 K, ±0.2 kcal/mol)

isomer: enthalpy above the lowest of these (kcal/mol)
CS(=O)(=O)[C@@H]1[C@@H]2[C@H](Oc3ccccc3)[C@@H]21: 2.3
CS(=O)(=O)[C@H]1[C@@H]2[C@@H](Oc3ccccc3)[C@@H]21: 1.1
CS(=O)(=O)[C@@H]1[C@@H]2[C@@H](Oc3ccccc3)[C@@H]21: 0.0